Bond lengths and angles, computed (gas phase, atoms numbered as in the SMILES, hydrogens last)

CC[C@H]1CC[C@H]1C(N)=O:

| bond | length (Å) |
| --- | --- |
| C1-C2 | 1.523 |
| C2-C3 | 1.513 |
| C3-C4 | 1.545 |
| C4-C5 | 1.543 |
| C5-C6 | 1.544 |
| C6-C7 | 1.508 |
| C7-N8 | 1.361 |
| C7=O9 | 1.218 |
| C6-C3 | 1.566 |

| angle | value (degrees) |
| --- | --- |
| C1-C2-C3 | 111.2 |
| C2-C3-C4 | 118.6 |
| C2-C3-C6 | 120.3 |
| C4-C3-C6 | 88.5 |
| C3-C4-C5 | 88.9 |
| C4-C5-C6 | 89.4 |
| C5-C6-C7 | 112.6 |
| C5-C6-C3 | 88.0 |
| C7-C6-C3 | 111.7 |
| C6-C7-N8 | 115.0 |
| C6-C7-O9 | 123.2 |
| N8-C7-O9 | 121.8 |

CC[C@H]1CC[C@@H]1C(N)=O:

| bond | length (Å) |
| --- | --- |
| C1-C2 | 1.523 |
| C2-C3 | 1.512 |
| C3-C4 | 1.543 |
| C4-C5 | 1.542 |
| C5-C6 | 1.548 |
| C6-C7 | 1.506 |
| C7-N8 | 1.361 |
| C7=O9 | 1.217 |
| C6-C3 | 1.551 |

| angle | value (degrees) |
| --- | --- |
| C1-C2-C3 | 112.2 |
| C2-C3-C4 | 119.8 |
| C2-C3-C6 | 118.2 |
| C4-C3-C6 | 88.4 |
| C3-C4-C5 | 88.1 |
| C4-C5-C6 | 88.6 |
| C5-C6-C7 | 116.7 |
| C5-C6-C3 | 87.6 |
| C7-C6-C3 | 116.9 |
| C6-C7-N8 | 116.0 |
| C6-C7-O9 | 122.1 |
| N8-C7-O9 | 122.0 |

O=S(=O)(Nc1ccccc1)c1cccnc1:

| bond | length (Å) |
| --- | --- |
| O1=S2 | 1.423 |
| S2=O3 | 1.424 |
| S2-N4 | 1.649 |
| N4-C5 | 1.424 |
| C5:C6 | 1.393 |
| C6:C7 | 1.390 |
| C7:C8 | 1.391 |
| C8:C9 | 1.390 |
| C9:C10 | 1.390 |
| S2-C11 | 1.760 |
| C11:C12 | 1.390 |
| C12:C13 | 1.387 |
| C13:C14 | 1.391 |
| C14:N15 | 1.336 |
| N15:C16 | 1.333 |
| C10:C5 | 1.392 |
| C16:C11 | 1.393 |

| angle | value (degrees) |
| --- | --- |
| O1-S2-O3 | 122.5 |
| O1-S2-N4 | 107.5 |
| O1-S2-C11 | 107.2 |
| O3-S2-N4 | 105.0 |
| O3-S2-C11 | 108.5 |
| N4-S2-C11 | 104.9 |
| S2-N4-C5 | 120.1 |
| N4-C5-C6 | 120.0 |
| N4-C5-C10 | 119.6 |
| C6-C5-C10 | 120.3 |
| C5-C6-C7 | 119.3 |
| C6-C7-C8 | 120.6 |
| C7-C8-C9 | 119.7 |
| C8-C9-C10 | 120.1 |

FC(F)(F)c1ccc(CCl)cc1:

| bond | length (Å) |
| --- | --- |
| F1-C2 | 1.341 |
| C2-F3 | 1.337 |
| C2-F4 | 1.337 |
| C2-C5 | 1.500 |
| C5:C6 | 1.390 |
| C6:C7 | 1.388 |
| C7:C8 | 1.393 |
| C8-C9 | 1.494 |
| C9-Cl10 | 1.795 |
| C8:C11 | 1.393 |
| C11:C12 | 1.388 |
| C12:C5 | 1.390 |

| angle | value (degrees) |
| --- | --- |
| F1-C2-F3 | 106.8 |
| F1-C2-F4 | 106.8 |
| F1-C2-C5 | 111.6 |
| F3-C2-F4 | 107.4 |
| F3-C2-C5 | 111.9 |
| F4-C2-C5 | 111.9 |
| C2-C5-C6 | 119.7 |
| C2-C5-C12 | 119.8 |
| C6-C5-C12 | 120.5 |
| C5-C6-C7 | 119.6 |
| C6-C7-C8 | 120.5 |
| C7-C8-C9 | 120.3 |
| C7-C8-C11 | 119.4 |
| C9-C8-C11 | 120.4 |

C[Si](C)(C)N(CC(=O)O)C(=O)O:

| bond | length (Å) |
| --- | --- |
| C1-Si2 | 1.864 |
| Si2-C3 | 1.859 |
| Si2-C4 | 1.855 |
| Si2-N5 | 1.782 |
| N5-C6 | 1.446 |
| C6-C7 | 1.512 |
| C7=O8 | 1.201 |
| C7-O9 | 1.345 |
| N5-C10 | 1.363 |
| C10=O11 | 1.210 |
| C10-O12 | 1.356 |

| angle | value (degrees) |
| --- | --- |
| C1-Si2-C3 | 109.4 |
| C1-Si2-C4 | 109.8 |
| C1-Si2-N5 | 105.4 |
| C3-Si2-C4 | 111.9 |
| C3-Si2-N5 | 109.5 |
| C4-Si2-N5 | 110.6 |
| Si2-N5-C6 | 122.3 |
| Si2-N5-C10 | 123.0 |
| C6-N5-C10 | 113.3 |
| N5-C6-C7 | 112.5 |
| C6-C7-O8 | 125.7 |
| C6-C7-O9 | 110.8 |
| O8-C7-O9 | 123.5 |
| N5-C10-O11 | 126.4 |

C[S@](=O)[C@H](CO)C[Si](C)(C)C:

| bond | length (Å) |
| --- | --- |
| C1-S2 | 1.790 |
| S2=O3 | 1.496 |
| S2-C4 | 1.830 |
| C4-C5 | 1.534 |
| C5-O6 | 1.407 |
| C4-C7 | 1.521 |
| C7-Si8 | 1.891 |
| Si8-C9 | 1.863 |
| Si8-C10 | 1.872 |
| Si8-C11 | 1.869 |

| angle | value (degrees) |
| --- | --- |
| C1-S2-O3 | 106.2 |
| C1-S2-C4 | 100.4 |
| O3-S2-C4 | 105.8 |
| S2-C4-C5 | 103.8 |
| S2-C4-C7 | 114.4 |
| C5-C4-C7 | 113.5 |
| C4-C5-O6 | 112.7 |
| C4-C7-Si8 | 116.6 |
| C7-Si8-C9 | 112.8 |
| C7-Si8-C10 | 108.9 |
| C7-Si8-C11 | 106.2 |
| C9-Si8-C10 | 110.6 |
| C9-Si8-C11 | 108.9 |
| C10-Si8-C11 | 109.2 |